## Computed conformers (gas phase, atoms numbered as in the SMILES, hydrogens last, from a machine-learned potential, ±0.4 kJ/mol)

### O=C(O)c1ccc(/N=C\c2cnoc2)nc1

conformer: shape | relative energy (kJ/mol)
1: O1-C2-O3-H17 0°; O1-C2-C4-C5 0°; C6-C7-N8-C9 -111°; N8-C9-C10-C11 5° | 0.00
2: O1-C2-O3-H17 0°; O1-C2-C4-C5 180°; C6-C7-N8-C9 112°; N8-C9-C10-C11 -4° | 1.26
3: O1-C2-O3-H17 0°; O1-C2-C4-C5 180°; C6-C7-N8-C9 116°; N8-C9-C10-C11 -5° | 1.28
4: O1-C2-O3-H17 0°; O1-C2-C4-C5 -1°; C6-C7-N8-C9 102°; N8-C9-C10-C11 -175° | 1.42
5: O1-C2-O3-H17 0°; O1-C2-C4-C5 -180°; C6-C7-N8-C9 103°; N8-C9-C10-C11 -175° | 2.54

### CSc1cnoc1NC(=O)c1cc(C)cc2nncnc12

1: C1-S2-C3-C4 85°; O6-C7-N8-C9 -131°; C7-N8-C9-O10 -1°; N8-C9-C11-C12 175°; hydrogen bond N8-H···N20 1.88 Å | 0.00
2: C1-S2-C3-C4 92°; O6-C7-N8-C9 -8°; C7-N8-C9-O10 0°; N8-C9-C11-C12 -178°; hydrogen bond N8-H···N20 1.87 Å | 3.77
3: C1-S2-C3-C4 -95°; O6-C7-N8-C9 9°; C7-N8-C9-O10 -1°; N8-C9-C11-C12 178°; hydrogen bond N8-H···N20 1.87 Å | 3.80